**Isomers (computed, gas phase, 298.15 K)**

**C11H17NS (±1 kJ/mol)**

isomer: relative enthalpy (kJ/mol)
- CC(C)/C=C\N(C)Cc1cccs1: 16
- CC(C)/C=C/N(C)Cc1cccs1: 0

**C7H10N2O2 (±2 kJ/mol)**

- OCCNc1cnccc1O: 8
- CC(=O)c1n[nH]cc1CCO: 13
- O/N=C\CCOc1ccc[nH]1: 196
- CC1(C)C[C@@H](O)c2nonc21: 205
- OCC(CO)c1ccncn1: 0

**C6H9BF2O2S (±0.9 kJ/mol)**

- C=C[C@@H](S/C=C\C(F)F)B(O)O: 5
- C=C[C@@H](S/C=C/C(F)F)B(O)O: 0